Calculated reaction enthalpies from bond strengths (isolated molecules, 298.15 K, bond dissociation enthalpies in kJ/mol, machine-learned potential, ±2 kJ/mol)

Nc1cc(N)on1 + chloromethane (CCl) -> CNc1cc(N)on1 + hydrogen chloride (Cl)
Broken: N-H in Nc1cc(N)on1 392.9, C-Cl in chloromethane (CCl) 349.7
Formed: N-C in CNc1cc(N)on1 315.6, H-Cl in hydrogen chloride (Cl) 431.1
ΔH = 742.6 - 746.7 = -4.1 kJ/mol